Calculated forces (±0.00018 hartree/bohr), one bond to hydrogen stretched or pressed. Atoms in the order of the SMILES, hydrogens last

| molecule | bond | relaxed length (bohr) | length (bohr) | force on H, away from its neighbour (hartree/bohr) | energy above the relaxed shape (hartree) |
| --- | --- | --- | --- | --- | --- |
| C=C[C@H](C)OC/C=C\S | C4–H14 | 2.056 | 2.467 | -0.0773 | 0.0194 |